**Computed bond strengths of CCCC(Br)S(C)=O (isolated molecules, 298.15 K, machine-learned potential, ±0.5 kcal/mol)**

bond	radicals formed	bond dissociation enthalpy (kcal/mol)
C-H	[CH2]CCC(Br)S(C)=O + hydrogen atom, [H]	101.7
C-H	[CH2]S(=O)C(Br)CCC + hydrogen atom, [H]	101.7
C-H	C[CH]CC(Br)S(C)=O + hydrogen atom, [H]	99.2
C-H	CC[CH]C(Br)S(C)=O + hydrogen atom, [H]	97.4
C-H	CCC[C](Br)S(C)=O + hydrogen atom, [H]	95.9
C-C	[CH2]CC + CS(=O)[CH]Br	90.1
C-C	methyl radical, [CH3] + [CH2]CC(Br)S(C)=O	90.1
C-C	ethyl radical, [CH2]C + [CH2]C(Br)S(C)=O	88.7
C-Br	CCC[CH]S(C)=O + bromine atom, [Br]	68.5
C-S	CCCC(Br)[S]=O + methyl radical, [CH3]	55.0
C-S	CCC[CH]Br + C[S]=O	52.1